# Calculated bond dissociation enthalpies of OB(O)CCC(Br)CCl (gas phase, 298.15 K, machine-learned potential, ±2 kJ/mol)

bond: radicals formed; bond dissociation enthalpy (kJ/mol)
C-Br: OB(O)CC[CH]CCl + bromine atom, [Br]; 293.0
C-Cl: [CH2]C(Br)CCB(O)O + chlorine atom, [Cl]; 343.4
C-C: [CH2]B(O)O + [CH2]C(Br)CCl; 349.5
C-C: OB(O)CC[CH]Br + [CH2]Cl; 367.0
C-C: [CH2]CB(O)O + ClC[CH]Br; 369.1
C-H: OB(O)C[CH]C(Br)CCl + hydrogen atom, [H]; 396.2
C-H: OB(O)[CH]CC(Br)CCl + hydrogen atom, [H]; 396.4
C-H: OB(O)CC[C](Br)CCl + hydrogen atom, [H]; 402.5
C-H: OB(O)CCC(Br)[CH]Cl + hydrogen atom, [H]; 402.9
C-B: O[B]O + [CH2]CC(Br)CCl; 433.0
O-H: [O]B(O)CCC(Br)CCl + hydrogen atom, [H]; 478.6
B-O: hydroxyl radical, [OH] + O[B]CCC(Br)CCl; 623.1